Bonds broken and formed (computed, isolated molecules, 298.15 K, bond dissociation enthalpies in kcal/mol, ±0.6 kcal/mol)

N#CCC1C=C1c1ccccc1 + ClCl → Cl + N#CCC1(Cl)C=C1c1ccccc1; broken H-C in N#CCC1C=C1c1ccccc1 99.2, Cl-Cl in ClCl 57.8; formed H-Cl in Cl 103.0, C-Cl in N#CCC1(Cl)C=C1c1ccccc1 86.7; ΔH 157.0 - 189.7 = -32.7 kcal/mol

N#Cc1ccc(C2=CC2CF)cc1 + C → CC1C=C1c1ccc(C#N)cc1 + CF; broken C-C in N#Cc1ccc(C2=CC2CF)cc1 86.1, C-H in C 104.7; formed C-C in CC1C=C1c1ccc(C#N)cc1 83.2, C-H in CF 101.0; ΔH 190.8 - 184.2 = 6.6 kcal/mol

NC(=O)C1C=C1 + S → NS + O=CC1C=C1; broken N-C in NC(=O)C1C=C1 98.3, S-H in S 90.9; formed N-S in NS 66.6, C-H in O=CC1C=C1 90.1; ΔH 189.2 - 156.7 = 32.5 kcal/mol